Calculated positions (Å) and forces (kJ/mol/Å, ±0.9), distorted molecules. Atoms in the order of the SMILES, hydrogens last

## COc1ccc(COS(=O)(=O)OC)cc1

Energy above the relaxed shape: 56.8 kJ/mol

atom x y z Fx Fy Fz
C1 -4.052 0.878 -0.708 12.0 57.9 -120.0
O2 -2.861 1.576 -1.072 -76.2 44.2 14.0
C3 -1.690 0.920 -1.026 -295.0 -297.1 116.4
C4 -1.576 -0.431 -0.665 13.7 -55.2 31.6
C5 -0.315 -1.050 -0.657 -110.3 113.5 -14.9
C6 0.805 -0.325 -1.014 51.8 89.5 -4.1
C7 2.156 -0.941 -0.972 -13.1 -160.7 100.5
O8 2.922 -0.567 0.233 -52.5 55.1 -81.6
S9 2.702 -1.363 1.547 65.9 18.9 -113.9
O10 3.686 -0.868 2.380 172.2 101.5 184.7
O11 2.623 -2.717 1.261 -45.0 -223.4 -47.2
O12 1.327 -0.961 2.053 -142.6 51.2 40.6
C13 1.157 0.410 2.434 -120.9 89.9 -220.9
C14 0.659 1.043 -1.335 62.2 -147.8 -21.6
C15 -0.608 1.589 -1.343 376.1 339.5 -122.5
H16 -4.867 1.586 -0.865 19.9 3.0 35.4
H17 -4.010 0.509 0.292 -2.7 -15.2 71.8
H18 -4.234 0.073 -1.407 7.8 -43.3 -6.4
H19 -2.433 -1.017 -0.331 21.9 27.1 -24.5
H20 -0.255 -2.059 -0.341 20.1 -79.8 16.1
H21 2.813 -0.634 -1.755 24.2 20.0 -55.8
H22 2.071 -2.060 -0.939 17.0 97.0 -24.5
H23 1.819 0.701 3.190 95.7 17.5 105.1
H24 0.122 0.514 2.730 -6.7 -19.7 26.3
H25 1.270 1.079 1.530 13.1 -77.0 86.8
H26 1.566 1.578 -1.657 -70.1 2.8 28.1
H27 -0.655 2.640 -1.609 -38.4 -8.9 0.6

Bond to hydrogen, length, relaxed length, force on H away from its neighbour:
C1–H16 1.091 1.084 -18.0
C1–H17 1.067 1.092 72.5
C1–H18 1.082 1.091 35.1
C4–H19 1.091 1.078 -39.3
C5–H20 1.059 1.082 82.0
C7–H21 1.067 1.087 61.6
C7–H22 1.123 1.088 -98.7
C13–H23 1.046 1.086 141.4
C13–H24 1.082 1.083 11.7
C13–H25 1.130 1.088 -113.7
C14–H26 1.101 1.083 -64.6
C15–H27 1.085 1.082 -7.1

## C#CCC[C@H](Br)P(C)C

Energy above the relaxed shape: 379.9 kJ/mol

atom x y z Fx Fy Fz
C1 -2.153 -1.726 2.776 -1222.4 -494.0 223.8
C2 -1.146 -1.313 2.473 1070.0 381.7 -79.4
C3 0.308 -0.757 2.479 -1009.5 893.3 -57.2
C4 0.224 0.294 1.271 734.4 -383.9 223.5
C5 -0.061 -0.232 0.004 -202.3 -229.1 -391.4
Br6 1.349 -1.612 -0.591 -74.5 62.0 49.7
P7 -0.394 1.059 -1.317 205.2 -53.8 -25.5
C8 -0.506 -0.028 -2.825 -662.4 244.8 -5.2
C9 1.447 1.703 -1.584 -487.0 436.3 199.1
H10 -3.257 -2.180 2.905 337.3 140.3 -28.9
H11 0.496 -0.197 3.407 -40.4 -14.3 -25.7
H12 0.883 -1.449 2.457 707.1 -792.5 -119.1
H13 -0.328 1.064 1.420 -400.5 449.5 167.9
H14 1.248 0.737 1.185 -41.1 -13.0 22.7
H15 -1.036 -0.801 0.015 103.4 6.4 -3.9
H16 -1.585 -0.639 -2.889 284.9 129.7 52.5
H17 -0.621 0.657 -3.692 22.1 -21.5 46.8
H18 0.276 -0.601 -2.968 356.5 -297.3 -52.1
H19 1.732 2.257 -0.596 -35.4 -76.2 -201.3
H20 2.100 1.023 -1.849 302.8 -354.7 -98.5
H21 1.270 2.388 -2.458 51.5 -13.8 102.3

Bond to hydrogen, length, relaxed length, force on H away from its neighbour:
C1–H10 1.201 1.061 -366.3
C3–H11 1.100 1.092 -35.9
C3–H12 0.900 1.089 1064.0
C4–H13 0.959 1.093 617.5
C4–H14 1.119 1.092 -44.5
C5–H15 1.129 1.090 -92.6
C8–H16 1.242 1.090 -314.1
C8–H17 1.111 1.089 -52.1
C8–H18 0.980 1.090 465.9
C9–H19 1.168 1.088 -215.1
C9–H20 0.979 1.089 474.9
C9–H21 1.124 1.090 -96.0

## C=CC(=O)CCC(=O)B(O)O

Energy above the relaxed shape: 847.2 kJ/mol

atom x y z Fx Fy Fz
C1 1.496 -0.829 3.283 -1187.2 355.2 -1721.9
C2 1.984 -0.275 1.964 -2411.2 -615.1 1250.4
C3 0.788 -0.070 1.153 1352.0 353.8 -560.0
O4 -0.309 -0.068 1.066 -1177.4 -165.6 234.1
C5 1.456 0.563 -0.247 85.3 -213.3 22.0
C6 0.241 0.862 -1.192 684.3 495.5 136.1
C7 -0.480 -0.215 -1.610 -739.3 -37.9 -126.9
O8 -0.310 -1.375 -1.831 254.8 -189.6 -12.7
B9 -2.184 0.076 -1.691 22.4 -104.4 135.9
O10 -2.763 1.274 -1.316 -371.1 -61.1 -111.5
O11 -2.873 -1.128 -1.709 -210.3 403.6 36.1
H12 2.094 -0.857 3.866 1196.7 -141.4 1326.4
H13 0.318 -0.887 3.335 277.6 -11.3 36.8
H14 2.764 -0.181 1.748 1954.0 264.4 -577.1
H15 2.003 -0.344 -0.666 -35.3 96.4 34.0
H16 2.285 1.301 0.028 -145.1 -39.0 -80.6
H17 -0.218 1.711 -0.700 -128.1 -44.7 -14.6
H18 0.725 1.411 -2.062 -63.3 -86.6 30.4
H19 -3.860 1.288 -1.398 435.1 -36.0 39.6
H20 -2.380 -1.845 -1.969 206.0 -222.9 -76.4

Bond to hydrogen, length, relaxed length, force on H away from its neighbour:
C1–H12 0.836 1.080 1786.5
C1–H13 1.181 1.080 -274.8
C2–H14 0.815 1.083 2054.0
C5–H15 1.139 1.093 -106.2
C5–H16 1.143 1.092 -149.8
C6–H17 1.083 1.089 12.6
C6–H18 1.137 1.092 -92.0
O10–H19 1.100 0.960 -437.3
O11–H20 0.908 0.964 309.7

## CCC(=O)N(C)Cc1ccncc1

Energy above the relaxed shape: 141.4 kJ/mol

atom x y z Fx Fy Fz
C1 2.674 0.783 -2.707 -4.3 -1.6 -1.4
C2 2.333 0.759 -1.228 0.5 0.6 1.5
C3 0.853 0.994 -0.989 0.3 -0.3 -4.1
O4 0.075 1.156 -1.918 0.2 -0.3 2.0
N5 0.434 1.032 0.312 -1.0 -0.2 1.1
C6 1.253 0.595 1.425 0.7 0.0 1.7
C7 -0.995 1.143 0.568 -0.7 1.7 -11.1
C8 -1.646 -0.207 0.734 45.3 89.7 -29.3
C9 -1.879 -1.026 -0.369 0.2 -4.9 -10.9
C10 -2.440 -2.280 -0.165 -5.0 -47.1 -153.8
N11 -2.778 -2.763 1.036 -3.1 -110.7 -393.1
C12 -2.498 -1.889 1.890 -310.6 -451.7 1052.6
C13 -1.997 -0.698 1.985 198.2 418.5 -179.2
H14 2.118 0.017 -3.243 1.0 1.2 1.3
H15 2.412 1.741 -3.147 0.3 0.6 -0.4
H16 3.738 0.608 -2.851 2.7 -0.1 0.1
H17 2.612 -0.198 -0.783 -0.6 0.0 -0.7
H18 2.901 1.522 -0.691 0.4 0.0 -0.1
H19 1.192 -0.485 1.581 -0.1 -0.6 0.3
H20 2.291 0.871 1.275 -0.8 0.0 -0.3
H21 0.901 1.088 2.330 1.3 0.2 -0.9
H22 -1.130 1.734 1.475 -0.4 -0.5 0.1
H23 -1.434 1.673 -0.272 1.2 2.6 -0.5
H24 -1.624 -0.686 -1.364 -1.0 -2.3 2.7
H25 -2.634 -2.931 -1.007 3.6 4.6 -11.6
H26 -2.832 -2.370 3.051 90.3 141.5 -270.5
H27 -1.845 -0.103 2.877 -18.2 -40.9 4.2

Bond to hydrogen, length, relaxed length, force on H away from its neighbour:
C1–H14 1.088 1.088 -2.0
C1–H15 1.086 1.086 0.6
C1–H16 1.088 1.088 2.6
C2–H17 1.092 1.092 -0.4
C2–H18 1.092 1.092 0.2
C6–H19 1.093 1.093 0.6
C6–H20 1.084 1.084 -0.7
C6–H21 1.089 1.089 -1.1
C7–H22 1.091 1.091 -0.1
C7–H23 1.086 1.086 1.2
C9–H24 1.082 1.082 -3.4
C10–H25 1.082 1.082 5.6
C12–H26 1.300 1.083 -317.1
C13–H27 1.083 1.083 -21.6

## C/C(=C/C#N)[C@H]1CO1

Energy above the relaxed shape: 16.2 kJ/mol

atom x y z Fx Fy Fz
C1 0.673 -1.678 0.746 -83.1 25.5 59.1
C2 0.446 -0.422 -0.048 25.3 -20.2 19.9
C3 0.818 -0.322 -1.345 -107.8 161.9 144.8
C4 0.594 0.892 -2.078 31.0 -156.6 79.0
N5 0.410 1.846 -2.684 -25.4 132.6 -77.6
C6 -0.132 0.732 0.721 -109.1 47.1 -47.9
C7 -1.543 1.155 0.470 82.8 63.2 87.6
O8 -1.197 0.447 1.670 83.3 -1.3 -54.9
H9 -0.325 -2.039 1.119 92.1 20.8 -33.5
H10 1.148 -2.442 0.136 4.6 -3.0 19.7
H11 1.263 -1.432 1.657 -23.0 -30.0 -62.2
H12 1.274 -1.116 -1.830 71.9 -123.1 -84.4
H13 0.591 1.509 1.009 -40.4 -39.1 11.4
H14 -1.835 2.201 0.648 20.7 -53.5 -22.6
H15 -2.138 0.597 -0.218 -23.1 -24.4 -38.3

Bond to hydrogen, length, relaxed length, force on H away from its neighbour:
C1–H9 1.125 1.089 -99.5
C1–H10 1.087 1.087 -6.9
C1–H11 1.113 1.091 -69.7
C3–H12 1.036 1.081 165.5
C6–H13 1.100 1.085 -51.2
C7–H14 1.100 1.082 -60.0
C7–H15 1.067 1.083 50.3

## N[C@H]1CC[C@@H]([C@@H]2CO2)C1

Energy above the relaxed shape: 389.1 kJ/mol

atom x y z Fx Fy Fz
N1 1.797 1.432 0.966 90.5 -366.3 507.5
C2 0.850 0.220 1.386 -63.3 405.0 -677.8
C3 -0.513 0.918 1.368 -144.9 -240.5 -331.2
C4 -1.522 -0.282 0.857 637.0 -96.2 451.5
C5 -0.656 -0.883 -0.246 -356.4 -391.3 279.5
C6 -0.966 -0.047 -1.366 407.5 -56.5 -555.0
C7 0.183 -0.274 -2.544 -544.3 395.0 -2.1
O8 0.146 0.895 -1.684 -126.9 -75.4 2.8
C9 0.757 -1.100 0.253 -275.8 443.9 368.7
H10 2.710 0.972 0.927 8.0 50.6 2.2
H11 1.585 1.603 0.078 -126.2 95.6 -448.6
H12 1.163 -0.094 2.262 128.7 -152.0 406.6
H13 -0.921 1.153 2.271 -48.5 119.8 254.0
H14 -0.644 1.745 0.619 72.9 -58.0 88.5
H15 -1.426 -0.953 1.824 -92.2 77.0 -183.3
H16 -2.450 0.035 0.664 -339.2 82.6 -87.7
H17 -1.083 -1.973 -0.323 40.0 168.4 -85.3
H18 -1.995 0.109 -1.817 142.5 20.6 100.0
H19 -0.253 0.028 -3.541 90.2 -73.4 92.5
H20 1.020 -0.848 -2.503 190.5 -167.2 34.4
H21 0.837 -1.828 1.028 38.1 -145.2 -75.6
H22 1.331 -0.887 -0.556 271.9 -36.3 -141.6

Bond to hydrogen, length, relaxed length, force on H away from its neighbour:
N1–H10 1.023 1.012 -15.7
N1–H11 0.929 1.013 475.3
C2–H12 0.982 1.091 452.4
C3–H13 1.018 1.088 272.3
C3–H14 1.123 1.091 -110.2
C4–H15 1.181 1.093 -201.3
C4–H16 0.999 1.091 358.1
C5–H17 1.173 1.093 -165.4
C6–H18 1.134 1.087 -166.2
C7–H19 1.129 1.082 -136.1
C7–H20 1.016 1.083 252.9
C9–H21 1.066 1.091 47.0
C9–H22 1.015 1.090 259.1

## CO/C=C\C=C\C=O

Energy above the relaxed shape: 786.4 kJ/mol

atom x y z Fx Fy Fz
C1 -1.595 -1.953 -1.910 1124.4 -594.7 823.2
O2 -0.903 -1.087 -1.005 -266.4 -82.1 393.5
C3 -0.103 -0.129 -1.256 318.8 257.0 -896.1
C4 0.813 0.742 -0.597 -567.7 -480.0 -315.6
C5 0.314 0.609 0.720 -136.1 -463.5 -117.0
C6 0.972 1.373 1.421 462.7 908.8 1064.8
C7 0.723 1.427 3.120 818.3 511.4 -132.9
O8 1.625 2.172 3.888 -557.1 -404.6 -391.4
H9 -2.181 -2.660 -1.337 34.8 2.7 56.0
H10 -2.117 -1.697 -2.574 -679.8 523.7 -926.6
H11 -0.581 -2.492 -2.296 -287.5 38.8 2.1
H12 -0.099 -0.120 -2.590 44.4 57.6 324.6
H13 1.124 1.601 -1.165 32.8 -3.4 40.9
H14 -0.261 -0.335 1.160 91.0 230.4 -133.3
H15 1.809 2.390 1.144 -267.4 -342.2 50.7
H16 0.213 0.600 3.447 -165.2 -159.7 157.0

Bond to hydrogen, length, relaxed length, force on H away from its neighbour:
C1–H9 1.082 1.084 9.0
C1–H10 0.883 1.090 1251.1
C1–H11 1.211 1.090 -258.6
C3–H12 1.334 1.085 -324.1
C4–H13 1.076 1.079 -14.8
C5–H14 1.190 1.085 -276.1
C6–H15 1.346 1.082 -435.3
C7–H16 1.025 1.106 261.1

## C=C(N)CO/C=C\SC

Energy above the relaxed shape: 533.3 kJ/mol

atom x y z Fx Fy Fz
C1 1.705 0.151 -2.201 329.3 -36.6 -774.2
C2 1.800 -0.149 -0.929 -104.7 -460.7 -481.8
N3 1.801 0.626 0.026 209.0 1116.0 260.3
C4 1.557 -1.543 -0.593 -9.0 57.8 433.7
O5 0.456 -1.568 0.348 -314.2 84.4 59.8
C6 -0.976 -1.132 -0.246 619.1 -277.6 23.2
C7 -1.642 -0.383 0.551 -541.9 209.8 -108.5
S8 -1.414 0.195 2.125 92.5 50.3 207.0
C9 -2.481 1.726 2.181 -203.1 -803.7 -652.3
H10 2.188 1.095 -2.785 -162.7 -167.4 196.3
H11 1.948 -0.821 -3.067 -104.8 264.7 279.4
H12 1.304 0.555 0.815 -203.6 -142.2 330.5
H13 1.679 1.766 -0.239 80.3 -404.4 61.9
H14 1.084 -2.101 -1.254 -32.1 -239.6 -422.5
H15 2.395 -2.014 -0.042 -42.4 9.5 -48.3
H16 -1.171 -1.671 -1.166 -31.0 49.9 12.3
H17 -2.723 -0.155 0.097 205.0 -39.0 103.2
H18 -3.486 1.313 1.816 103.2 79.5 79.1
H19 -2.572 2.210 2.968 -24.3 377.9 722.6
H20 -2.117 2.209 1.396 135.6 271.6 -281.9

Bond to hydrogen, length, relaxed length, force on H away from its neighbour:
C1–H10 1.211 1.081 -290.2
C1–H11 1.324 1.079 -396.2
N3–H12 0.935 1.012 397.8
N3–H13 1.177 1.005 -414.0
C4–H14 0.986 1.092 434.3
C4–H15 1.108 1.088 -60.1
C6–H16 1.084 1.085 -29.7
C7–H17 1.194 1.080 -232.2
C9–H18 1.146 1.087 -144.3
C9–H19 0.928 1.086 811.9
C9–H20 0.991 1.088 405.5